## Tautomers (computed, isolated molecules, 298.15 K, from a machine-learned potential, ±1.9 kJ/mol)

tautomer A,tautomer B,ΔH (A to B) (kJ/mol),ΔG (A to B) (kJ/mol)
CC(=O)CC(N)CC#N,CC(O)=CC(N)CC#N,29.6,33.6
CC(=O)CC(N)CC#N,C=C(O)CC(N)CC#N,52.9,57.0
CC(=O)CC(N)CC(C)=O,C=C(O)CC(N)C=C(C)O,79.1,85.8
CC(=O)CC(N)CC(C)=O,C=C(O)CC(N)CC(C)=O,37.2,44.7
CC(=O)CC(N)CC(C)=O,CC(=O)CC(N)C=C(C)O,33.6,38.9
CC(=O)CC(N)CC(C)=O,C=C(O)CC(N)CC(=C)O,83.6,92.6
CC(=O)CC(N)CC(F)(F)F,CC(O)=CC(N)CC(F)(F)F,28.5,33.4
CC(=O)CC(N)CC(F)(F)F,C=C(O)CC(N)CC(F)(F)F,49.3,54.4
CC(=O)CC(N)CCl,C=C(O)CC(N)CCl,39.8,45.7
CC(=O)CC(N)CCl,CC(O)=CC(N)CCl,28.2,32.0
CC(=O)CC(N)CNC(C)=O,C=C(O)CC(N)CNC(=C)O,157.1,162.3
CC(=O)CC(N)CNC(C)=O,CC(O)=CC(N)CN=C(C)O,81.1,83.2
CC(=O)CC(N)CNC(C)=O,C=C(O)NCC(N)CC(C)=O,112.1,118.0
CC(=O)CC(N)CNC(C)=O,C=C(O)CC(N)CNC(C)=O,42.5,44.6
CC(=O)CC(N)C[N+](=O)[O-],C=C(O)CC(N)C=[N+]([O-])O,103.9,107.6
CC(=O)CC(N)C[N+](=O)[O-],CC(O)=CC(N)C[N+](=O)[O-],36.9,39.1
CC(=O)CC(N)C[N+](=O)[O-],CC(O)=CC(N)C=[N+]([O-])O,79.0,81.4
CC(=O)CC(N)C[N+](=O)[O-],CC(=O)CC(N)C=[N+]([O-])O,49.6,48.0
CC(=O)NCC(N)CC#N,C=C(O)NCC(N)CC#N,102.6,106.3
CC(=O)NCC(N)CC#N,CC(O)=NCC(N)CC#N,47.7,53.7
CC(=O)NCC(N)CC(N)=O,C=C(O)NCC(N)CC(N)=O,115.4,113.7
CC(=O)NCC(N)CC(N)=O,CC(O)=NCC(N)CC(=N)O,110.5,110.2
CC(=O)NCC(N)CC(N)=O,CC(=O)NCC(N)C=C(N)O,88.7,85.3
CC(=O)NCC(N)CC(N)=O,C=C(O)NCC(N)CC(=N)O,172.6,171.8